Conformers (calculated, gas phase, atoms numbered as in the SMILES, hydrogens last, ±0.4 kJ/mol)

NS(=O)(=O)[C@H]1CCCC[C@@H]2OCC[C@@H]12:

| conformer | shape | energy above the lowest (kJ/mol) |
| --- | --- | --- |
| 1 | H15-N1-S2-O3 -121°; N1-S2-C5-C6 48° | 0.00 |
| 2 | H15-N1-S2-O3 -123°; N1-S2-C5-C6 -74° | 2.10 |
| 3 | H15-N1-S2-O3 4°; N1-S2-C5-C6 -60° | 8.80 |
| 4 | H15-N1-S2-O3 1°; N1-S2-C5-C6 64° | 8.95 |
| 5 | H15-N1-S2-O3 2°; N1-S2-C5-C6 -85° | 14.41 |

NS(=O)(=O)[C@H]1CCCC[C@@H]2OCCC[C@]12S:

| conformer | shape | energy above the lowest (kJ/mol) |
| --- | --- | --- |
| 1 | H17-N1-S2-O3 134°; N1-S2-C5-C6 51°; C14-C15-S16-H35 -68°; C9 on C10 equatorial; S16 on C15 equatorial; C5 on C15 axial | 0.00 |
| 2 | H17-N1-S2-O3 18°; N1-S2-C5-C6 -55°; C14-C15-S16-H35 50°; C9 on C10 equatorial; S16 on C15 equatorial; C5 on C15 axial | 4.90 |
| 3 | H17-N1-S2-O3 157°; N1-S2-C5-C6 -58°; C14-C15-S16-H35 46°; C9 on C10 equatorial; S16 on C15 equatorial; C5 on C15 axial | 6.30 |
| 4 | H17-N1-S2-O3 -170°; N1-S2-C5-C6 -59°; C14-C15-S16-H35 173°; C9 on C10 equatorial; S16 on C15 equatorial; C5 on C15 axial | 11.23 |
| 5 | H17-N1-S2-O3 -8°; N1-S2-C5-C6 160°; C14-C15-S16-H35 83°; C9 on C10 equatorial; S16 on C15 equatorial; C5 on C15 axial | 16.62 |

NS(=O)(=O)[C@H]1CCCCC[C@H]1C#C[C@H]1CCCCO1:

| conformer | shape | energy above the lowest (kJ/mol) |
| --- | --- | --- |
| 1 | H20-N1-S2-O3 -173°; N1-S2-C5-C6 -60°; C13 on C14 equatorial | 0.00 |
| 2 | H20-N1-S2-O3 19°; N1-S2-C5-C6 -55°; C13 on C14 equatorial | 3.97 |
| 3 | H20-N1-S2-O3 127°; N1-S2-C5-C6 67°; C13 on C14 equatorial | 6.55 |
| 4 | H20-N1-S2-O3 177°; N1-S2-C5-C6 176°; C13 on C14 equatorial | 15.41 |
| 5 | H20-N1-S2-O3 -106°; N1-S2-C5-C6 -46°; hydrogen bond N1-H···O19 2.23 Å | 17.02 |

NS(=O)(=O)[C@H]1CCCCC[C@@H]1C#C[C@H]1CCCCO1:

| conformer | shape | energy above the lowest (kJ/mol) |
| --- | --- | --- |
| 1 | H20-N1-S2-O3 42°; N1-S2-C5-C6 157°; C13 on C14 equatorial | 0.00 |
| 2 | H20-N1-S2-O3 -115°; N1-S2-C5-C6 160°; C13 on C14 equatorial | 4.13 |
| 3 | H20-N1-S2-O3 8°; N1-S2-C5-C6 169°; C13 on C14 equatorial | 5.04 |
| 4 | H20-N1-S2-O3 -6°; N1-S2-C5-C6 61°; C13 on C14 equatorial | 6.77 |
| 5 | H20-N1-S2-O3 -125°; N1-S2-C5-C6 50°; C13 on C14 equatorial | 8.43 |